Relaxed molecules, computed positions (bohr). Atoms in the order of the SMILES, hydrogens last

20
C9H9BrO
C 1.740 -6.196 2.292
O 2.439 -4.803 0.120
C 1.441 -2.453 -0.126
C -0.201 -1.342 1.601
C -1.129 1.081 1.160
C -0.440 2.441 -0.989
C -1.295 5.002 -1.586
C -3.286 6.356 -0.833
Br -5.879 5.321 1.376
C 1.251 1.295 -2.681
C 2.172 -1.113 -2.278
H 2.708 -7.996 2.144
H 2.337 -5.234 4.017
H -0.296 -6.511 2.353
H -0.770 -2.327 3.294
H -2.381 1.909 2.537
H -0.114 5.991 -2.940
H -3.602 8.248 -1.517
H 1.842 2.323 -4.347
H 3.462 -1.992 -3.594

SMILES: COc1ccc(/C=C\Br)cc1


25
C7H14N2OS
C 5.485 -1.652 -0.299
C 3.608 -1.577 1.383
C 3.170 -3.625 3.287
C 1.746 0.596 1.471
N 2.690 2.809 0.125
C -0.751 -0.316 0.316
O -2.247 -1.579 1.537
N -1.072 0.336 -2.131
C -3.302 -0.328 -3.528
S -5.444 2.285 -4.051
C -6.392 2.828 -0.828
H 5.751 -0.180 -1.688
H 6.783 -3.228 -0.324
H 4.516 -5.157 3.038
H 3.359 -2.884 5.202
H 1.253 -4.364 3.123
H 1.305 0.965 3.458
H 1.657 4.350 0.591
H 4.496 3.155 0.647
H 0.239 1.497 -2.878
H -2.798 -1.014 -5.399
H -4.267 -1.813 -2.489
H -7.340 1.177 -0.059
H -4.764 3.288 0.341
H -7.682 4.427 -0.843

SMILES: C=C(C)[C@@H](N)C(=O)NCSC